Bond strengths (computed, gas phase, 298.15 K, ±0.5 kcal/mol)

C=CC=CC(C=O)CC=C

bond: radicals formed; bond dissociation enthalpy (kcal/mol)
C-C: C=CC=C[CH]C=O + [CH2]C=C; 51.4
C-C: C=CC=C[CH]CC=C + [CH]=O; 63.4
C-H: C=CC=C[C](C=O)CC=C + [H]; 74.5
C-H: C=C[CH]C(C=O)C=CC=C + [H]; 86.1
C-H: C=CC=CC([C]=O)CC=C + [H]; 89.4
C-C: [CH]=CC=C + C=CC[CH]C=O; 91.9
C-C: [CH2]C(C=O)C=CC=C + [CH]=C; 101.2
C-H: C=[C]C=CC(C=O)CC=C + [H]; 101.8
C-H: C=C[C]=CC(C=O)CC=C + [H]; 102.4
C-H: C=[C]CC(C=O)C=CC=C + [H]; 108.1
C-H: C=CC=[C]C(C=O)CC=C + [H]; 109.7
C-H: [CH]=CCC(C=O)C=CC=C + [H]; 111.2
C-H: [CH]=CC=CC(C=O)CC=C + [H]; 112.0
C-C: [CH]=C + [CH]=CC(C=O)CC=C; 116.8

C=CC=CC(C=O)c1ccc(N)cc1

C-C: C=CC=C[CH]c1ccc(N)cc1 + [CH]=O; 57.7
C-H: C=CC=C[C](C=O)c1ccc(N)cc1 + [H]; 71.3
C-C: C=CC=C[CH]C=O + Nc1cc[c]cc1; 79.3
C-C: [CH]=CC=C + Nc1ccc([CH]C=O)cc1; 80.4
C-H: C=CC=CC([C]=O)c1ccc(N)cc1 + [H]; 89.1
N-H: C=CC=CC(C=O)c1ccc([NH])cc1 + [H]; 91.0
C-H: C=[C]C=CC(C=O)c1ccc(N)cc1 + [H]; 101.8
C-H: C=C[C]=CC(C=O)c1ccc(N)cc1 + [H]; 102.1
C-N: C=CC=CC(C=O)c1cc[c]cc1 + [NH2]; 104.6
C-H: C=CC=[C]C(C=O)c1ccc(N)cc1 + [H]; 108.9
C-H: [CH]=CC=CC(C=O)c1ccc(N)cc1 + [H]; 111.8
C-H: C=CC=CC(C=O)c1[c]cc(N)cc1 + [H]; 112.4
C-H: C=CC=CC(C=O)c1c[c]c(N)cc1 + [H]; 113.2
C-C: [CH]=C + [CH]=CC(C=O)c1ccc(N)cc1; 116.2

C=CCC(C=O)C=CN(C)C

C-C: [CH2]C=C + CN(C)C=C[CH]C=O; 49.2
C-N: C=CCC(C=O)C=C[N]C + [CH3]; 67.0
C-C: C=CC[CH]C=CN(C)C + [CH]=O; 67.7
C-H: C=CC[C](C=O)C=CN(C)C + [H]; 71.7
C-H: C=C[CH]C(C=O)C=CN(C)C + [H]; 86.4
C-H: C=CCC([C]=O)C=CN(C)C + [H]; 89.7
C-H: [CH2]N(C)C=CC(C=O)CC=C + [H]; 91.0
C-C: C=CC[CH]C=O + [CH]=CN(C)C; 92.6
C-N: [CH]=CC(C=O)CC=C + C[N]C; 97.0
C-C: [CH]=C + [CH2]C(C=O)C=CN(C)C; 100.9
C-H: C=CCC(C=O)C=[C]N(C)C + [H]; 106.7
C-H: C=[C]CC(C=O)C=CN(C)C + [H]; 107.8
C-H: C=CCC([C]=CN(C)C)C=O + [H]; 110.7
C-H: [CH]=CCC(C=O)C=CN(C)C + [H]; 110.9

C=CCC(C=O)C=CS(C)=O

C-S: C=CCC(C=O)C=C[S]=O + [CH3]; 51.4
C-C: [CH2]C=C + CS(=O)C=C[CH]C=O; 53.9
C-S: [CH]=CC(C=O)CC=C + C[S]=O; 65.1
C-C: C=CC[CH]C=CS(C)=O + [CH]=O; 67.3
C-H: C=CC[C](C=O)C=CS(C)=O + [H]; 79.6
C-H: C=C[CH]C(C=O)C=CS(C)=O + [H]; 85.5
C-H: C=CCC([C]=O)C=CS(C)=O + [H]; 89.6
C-C: C=CC[CH]C=O + [CH]=CS(C)=O; 90.3
C-C: [CH]=C + [CH2]C(C=O)C=CS(C)=O; 101.3
C-H: [CH2]S(=O)C=CC(C=O)CC=C + [H]; 102.5
C-H: C=CCC([C]=CS(C)=O)C=O + [H]; 106.9
C-H: C=[C]CC(C=O)C=CS(C)=O + [H]; 107.8
C-H: C=CCC(C=O)C=[C]S(C)=O + [H]; 109.9
C-H: [CH]=CCC(C=O)C=CS(C)=O + [H]; 111.2